**Heats of reaction (calculated, isolated molecules, 298.15 K, from a machine-learned potential, ±3 kJ/mol)**

{"reaction": "CCOC(=S)CCCO + chlorine (ClCl) ⇌ CCOC(=S)CCC(O)Cl + hydrogen chloride (Cl)", "heat_of_reaction_kj_per_mol": -135.9, "delta_g_kj_per_mol": -135.2}
{"reaction": "CCOC(=S)CCCO ⇌ CCOC(=S)CCC=O + hydrogen ([H][H])", "heat_of_reaction_kj_per_mol": 78.7, "delta_g_kj_per_mol": 39.6}